Computed torsional energies of CC(=O)OC#[N+][O-] (gas phase, the rest relaxed at each angle, atoms numbered as in the SMILES, hydrogens last, ±0.1 kcal/mol)

{"c1_c2_o4_c5_angle_degrees": -165, "energy_kcal_per_mol": 0.6}
{"c1_c2_o4_c5_angle_degrees": -150, "energy_kcal_per_mol": 2.3}
{"c1_c2_o4_c5_angle_degrees": -135, "energy_kcal_per_mol": 4.9}
{"c1_c2_o4_c5_angle_degrees": -120, "energy_kcal_per_mol": 7.6}
{"c1_c2_o4_c5_angle_degrees": -105, "energy_kcal_per_mol": 9.5}
{"c1_c2_o4_c5_angle_degrees": -90, "energy_kcal_per_mol": 10.0}
{"c1_c2_o4_c5_angle_degrees": -75, "energy_kcal_per_mol": 9.5}
{"c1_c2_o4_c5_angle_degrees": -60, "energy_kcal_per_mol": 8.5}
{"c1_c2_o4_c5_angle_degrees": -45, "energy_kcal_per_mol": 7.2}
{"c1_c2_o4_c5_angle_degrees": -30, "energy_kcal_per_mol": 6.0}
{"c1_c2_o4_c5_angle_degrees": -15, "energy_kcal_per_mol": 5.3}
{"c1_c2_o4_c5_angle_degrees": 0, "energy_kcal_per_mol": 5.0}
{"c1_c2_o4_c5_angle_degrees": 15, "energy_kcal_per_mol": 5.3}
{"c1_c2_o4_c5_angle_degrees": 30, "energy_kcal_per_mol": 6.0}
{"c1_c2_o4_c5_angle_degrees": 45, "energy_kcal_per_mol": 7.2}
{"c1_c2_o4_c5_angle_degrees": 60, "energy_kcal_per_mol": 8.5}
{"c1_c2_o4_c5_angle_degrees": 75, "energy_kcal_per_mol": 9.5}
{"c1_c2_o4_c5_angle_degrees": 90, "energy_kcal_per_mol": 10.0}
{"c1_c2_o4_c5_angle_degrees": 105, "energy_kcal_per_mol": 9.5}
{"c1_c2_o4_c5_angle_degrees": 120, "energy_kcal_per_mol": 7.6}
{"c1_c2_o4_c5_angle_degrees": 135, "energy_kcal_per_mol": 4.9}
{"c1_c2_o4_c5_angle_degrees": 150, "energy_kcal_per_mol": 2.3}
{"c1_c2_o4_c5_angle_degrees": 165, "energy_kcal_per_mol": 0.6}
{"c1_c2_o4_c5_angle_degrees": 180, "energy_kcal_per_mol": 0.0}